## Reaction energies, computed (isolated molecules, 298.15 K, ±3 kJ/mol)

| reaction | type | reaction enthalpy (kJ/mol) | Gibbs energy of reaction (kJ/mol) | log10 K |
| --- | --- | --- | --- | --- |
| CCCC#CCNC(C)=O + ClCl ⇌ CC(=O)NCC#CCCCCl + Cl | chlorination of a saturated carbon | -118.6 | -116.0 | 20.3 |
| CCCC#CCNC(C)=O + [H][H] ⇌ CCCC=CCNC(C)=O | hydrogenation of the C#C bond to C=C | -167.7 | -128.9 | 22.6 |
| CC(=O)CCOC=O + C ⇌ CC(C)=O + CCOC=O | exchange of groups with methane | 7.7 | -1.6 | 0.3 |
| CC(=O)CCOC=O + ClCl ⇌ CC(=O)C(Cl)COC=O + Cl | chlorination of a saturated carbon | -111.3 | -106.0 | 18.6 |
| COC(=O)c1ncc(N(C)C)cn1 + ClCl ⇌ CN(C)c1cnc(C(=O)OCCl)nc1 + Cl | chlorination of a saturated carbon | -119.2 | -115.6 | 20.3 |
| COC(=O)c1ncc(N(C)C)cn1 + C ⇌ COC=O + Cc1ncc(N(C)C)cn1 | exchange of groups with methane | 9.3 | -2.3 | 0.4 |
| C[Si](C)(C)NC(N)=O + O ⇌ C[Si](C)(C)N + NC(=O)O | hydrolysis of the C(=O)-N bond | 14.9 | 7.7 | -1.4 |
| C[Si](C)(C)NC(N)=O + ClCl ⇌ C[Si](C)(CCl)NC(N)=O + Cl | chlorination of a saturated carbon | -108.1 | -106.3 | 18.6 |
| OCc1nc(Cc2ccccc2)co1 + C ⇌ Cc1ccccc1 + Cc1coc(CO)n1 | exchange of groups with methane | 11.1 | -2.3 | 0.4 |
| OCc1nc(Cc2ccccc2)co1 + O[N+](=O)[O-] ⇌ O=[N+]([O-])c1ccccc1Cc1coc(CO)n1 + O | nitration of the aromatic ring with nitric acid | -118.8 | -110.0 | 19.3 |
| C=Cc1cnc(CC)nc1 + C ⇌ C=Cc1cnc(C)nc1 + CC | exchange of groups with methane | 10.6 | 5.0 | -0.9 |
| C=Cc1cnc(CC)nc1 + C=CC=C ⇌ CCc1ncc(C2CC=CCC2)cn1 | Diels-Alder reaction with 1,3-butadiene | -158.8 | -96.5 | 16.9 |
| OCCC1SCOC2CCC21 ⇌ C=CC1SCOC2CCC21 + O | loss of water | 37.8 | -9.0 | 1.6 |
| OCCC1SCOC2CCC21 + C ⇌ CCC1SCOC2CCC21 + CO | exchange of groups with methane | 27.7 | 19.1 | -3.3 |
| CCNC(S)n1c(OC(N)Br)nnc1C(C)=O + C ⇌ CC + CNC(S)n1c(OC(N)Br)nnc1C(C)=O | exchange of groups with methane | 19.5 | 15.7 | -2.8 |
| CCNC(S)n1c(OC(N)Br)nnc1C(C)=O + CN ⇌ CCNC(S)n1c(OC(N)Br)nnc1C(C)=NC + O | imine formation with methylamine | -4.5 | 2.3 | -0.4 |